Reaction thermochemistry, computed (gas phase, 298.15 K, ±0.6 kcal/mol)

| reaction | heat of reaction (kcal/mol) | Gibbs energy of reaction (kcal/mol) | log10 K |
| --- | --- | --- | --- |
| CC(C)c1cnc[nH]1 + O[N+](=O)[O-] → CC(C)c1[nH]cnc1[N+](=O)[O-] + O | -29.8 | -27.8 | 20.4 |
| CC(C)c1cnc[nH]1 + ClCl → CC(C)c1[nH]cnc1Cl + Cl | -28.8 | -28.2 | 20.6 |
| CC(C)c1cnc[nH]1 + C → CC + CCc1cnc[nH]1 | 4.0 | 2.8 | -2.1 |
| CC(C)c1cnc[nH]1 + ClCl → CC(C)(Cl)c1cnc[nH]1 + Cl | -31.7 | -30.6 | 22.4 |